## Geometry (calculated, isolated molecules, Å, at the energy minimum)

### CC(=O)OCN(C=O)COC(F)(F)F, C6H8F3NO4

Rotational constants (GHz): 0.820, 0.554, 0.393

22
CC(=O)OCN(C=O)COC(F)(F)F
F 3.3203 -1.2048 0.3750
O 1.3026 -0.2704 0.3616
F 2.2208 -0.9093 2.2062
O -1.5295 -1.3861 0.4458
H 1.9560 -0.5180 -1.5856
C 2.0969 -1.1926 0.9230
C -1.2088 0.5718 -1.3141
C -1.6737 -0.2585 0.8414
H -1.0695 0.6210 2.6591
C 0.8322 1.7622 -1.8716
H 0.4723 -1.4273 -1.1419
H -2.7698 0.8689 2.2818
F 1.6141 -2.4307 0.8042
O -1.5725 0.8308 0.0423
H 1.9260 1.6604 -1.9139
O 0.2528 2.7813 -2.1487
H -2.2060 -0.7342 2.8365
C -1.9601 0.1446 2.2518
N 0.2149 0.5847 -1.5020
H -1.6090 -0.3909 -1.6158
H -1.6231 1.3881 -1.8926
C 1.0132 -0.4910 -1.0424

### CC(=O)OCN(C=O)CP(C)C, C7H14NO3P

Rotational constants (GHz): 1.425, 0.429, 0.366

26
CC(=O)OCN(C=O)CP(C)C
C -0.1458 1.6834 2.8421
H -0.7035 -2.4463 1.1614
C 0.9171 3.3110 0.8191
H 1.8845 2.9522 1.1741
H -0.3304 -1.8003 -4.2394
N -0.3248 -0.5913 0.3701
H -0.7049 0.7888 3.1118
O 0.8220 -1.5004 2.1189
H 1.2098 -2.0619 -3.4291
H 0.6583 4.2176 1.3646
H -0.5217 2.5123 3.4410
C -0.4665 -2.2841 -2.1625
H 0.9946 3.5671 -0.2367
P -0.4067 2.0638 1.0680
C -0.0469 -1.5755 1.2769
H 0.9064 1.5149 3.0716
O -0.8122 -0.9997 -1.9127
H -1.9972 -1.5792 -0.3142
H 0.1838 -3.4572 -3.8044
C 0.4852 0.6151 0.3268
H -1.9141 0.1669 -0.7120
H 0.7271 0.8419 -0.7130
C 0.1823 -2.4153 -3.5052
C -1.3506 -0.7552 -0.6016
O -0.6547 -3.1820 -1.3844
H 1.4089 0.4134 0.8688

### CC(=O)OCN(C=O)C[N+](=O)[O-], C5H8N2O5

Rotational constants (GHz): 1.297, 0.837, 0.634

20
CC(=O)OCN(C=O)C[N+](=O)[O-]
N -1.7259 -0.6523 -0.8152
H 1.1809 0.3510 2.1895
H 0.9280 1.6986 -2.2522
N -0.5724 -0.2633 1.3106
O -1.4379 0.4942 -1.1022
O -2.5337 0.6791 1.9877
H 1.3043 -1.1216 1.1864
C 1.8047 1.0861 -2.0448
O 1.3264 0.7033 0.2254
C -1.3286 0.6716 1.9842
C -1.2636 -1.2166 0.5223
C 0.8539 -0.1378 1.2775
O -2.3643 -1.4284 -1.4997
H 2.0985 0.5557 -2.9431
H -0.7144 1.3964 2.5348
H -2.1819 -1.5299 1.0077
C 1.4323 0.1032 -0.9856
H -0.6304 -2.0568 0.2642
H 2.6011 1.7387 -1.6982
O 1.2230 -1.0713 -1.1494

### CC(=O)OCN(C=O)Cc1ccc(N)cc1, C11H14N2O3

Rotational constants (GHz): 0.794, 0.418, 0.355

30
CC(=O)OCN(C=O)Cc1ccc(N)cc1
H 1.0868 -0.1425 -3.6480
C -2.4044 -1.0377 -0.4184
C 1.1400 0.2831 0.5173
N 1.5802 -0.6812 -1.7282
C 1.5917 0.2280 -2.7480
H -2.5999 -2.0113 0.0231
H 0.5828 -2.0467 -2.8963
H 1.4453 -2.7361 -1.4870
C 0.7816 -0.3667 1.6938
C -0.7767 1.3904 2.2573
C 0.8555 -1.9001 -1.8539
H -1.9004 2.9032 3.0080
C -1.3333 -1.1379 -1.4560
C -0.4217 2.0464 1.0756
H -1.7093 1.6210 4.0450
O 2.1129 1.3209 -2.6821
H 2.9476 0.3895 -0.6368
H -3.3027 -0.6245 -0.8628
H -0.4319 -0.3512 3.4653
H 0.7951 2.0246 -0.6867
O -1.3281 -0.5876 -2.5265
C 0.5268 1.5021 0.2219
C 2.1460 -0.3178 -0.4324
O -0.3171 -1.9262 -1.0304
H 1.2356 -1.3189 1.9385
N -1.7793 1.9069 3.0828
H 2.5781 -1.2182 0.0065
H -0.8916 2.9896 0.8273
C -0.1620 0.1749 2.5585
H -2.0477 -0.3759 0.3722

### CC(=O)OCN(C=O)Cc1cccs1, C9H11NO3S

Rotational constants (GHz): 0.814, 0.574, 0.459

25
CC(=O)OCN(C=O)Cc1cccs1
C -1.1171 0.8384 0.6052
C -1.2335 -0.3440 1.5267
H 0.8394 -2.8636 0.6048
H 0.4075 -0.8353 -3.1931
O 2.1684 -1.2131 -0.5597
C 1.1661 -1.0969 -1.2153
N -0.0915 -1.2474 1.4661
H -1.3039 0.0041 2.5552
C 1.0155 -0.9566 2.2159
O -0.0116 -1.6694 -0.8652
H -2.1290 -0.9195 1.2927
C -0.1910 1.8462 0.6484
C 1.0215 -0.3020 -2.4724
S -2.2089 1.0616 -0.7026
O 1.0766 -0.0352 3.0003
H 1.8400 -1.6576 2.0431
H 2.0018 -0.0837 -2.8803
C -0.0386 -2.2417 0.4480
H 0.2512 3.6719 -0.5234
H -1.8055 3.0585 -2.0413
C -1.4346 2.5046 -1.1959
H 0.5126 0.6300 -2.2217
H 0.5802 1.8922 1.4026
C -0.3715 2.8011 -0.3890
H -0.9439 -2.8425 0.4509

### CC(=O)OCN(C=O)Cc1ccncc1, C10H12N2O3

Rotational constants (GHz): 0.819, 0.562, 0.448

27
CC(=O)OCN(C=O)Cc1ccncc1
C -0.5473 -1.0304 -1.5823
N -1.5695 -1.0929 -0.5489
C 1.1933 2.2569 -0.8590
C 1.8526 -0.3498 -1.1688
O -1.6069 0.4107 2.0649
C -1.2932 -1.7934 0.6606
O -2.9464 0.3653 -1.6319
C -2.6991 -0.3313 -0.6721
C 0.1839 1.3477 -1.1474
H -2.1913 -1.8084 1.2732
H 0.4687 1.4141 3.2133
H 3.8342 0.3791 -0.7679
H -0.0913 -2.0169 -1.6713
H -1.0583 -0.7928 -2.5137
H 1.3170 -0.1570 3.1315
O -0.2067 -1.2128 1.3909
C 0.5156 0.0031 -1.3006
H 1.3609 0.9355 1.7519
H -0.8404 1.6782 -1.2495
H -0.9521 -2.8035 0.4494
H 0.9580 3.3056 -0.7325
H 2.1664 -1.3803 -1.2698
C -0.4934 -0.0423 2.0128
C 2.7891 0.6371 -0.8818
C 0.7424 0.5807 2.5768
H -3.3680 -0.4278 0.1909
N 2.4817 1.9255 -0.7188